## Conformers, computed (gas phase, atoms numbered as in the SMILES, hydrogens last, ±0.1 kcal/mol)

### C=CO[C@H](/C=C/CF)[N+](=O)[O-]

| conformer | shape | ΔE (kcal/mol) |
| --- | --- | --- |
| 1 | C1-C2-O3-C4 -3°; C2-O3-C4-C5 -170°; O3-C4-C5-C6 -1°; C5-C6-C7-F8 0°; O3-C4-N9-O10 -155° | 0.00 |
| 2 | C1-C2-O3-C4 -4°; C2-O3-C4-C5 -169°; O3-C4-C5-C6 2°; C5-C6-C7-F8 -122°; O3-C4-N9-O10 -158° | 0.70 |
| 3 | C1-C2-O3-C4 -3°; C2-O3-C4-C5 -172°; O3-C4-C5-C6 129°; C5-C6-C7-F8 -129°; O3-C4-N9-O10 -145° | 1.04 |
| 4 | C1-C2-O3-C4 -4°; C2-O3-C4-C5 -168°; O3-C4-C5-C6 -121°; C5-C6-C7-F8 1°; O3-C4-N9-O10 -150° | 1.08 |
| 5 | C1-C2-O3-C4 -170°; C2-O3-C4-C5 -171°; O3-C4-C5-C6 141°; C5-C6-C7-F8 1°; O3-C4-N9-O10 -157° | 2.13 |

### O/N=C\c1ncc2c(nnn2C(F)(F)C(F)(F)F)n1

| conformer | shape | ΔE (kcal/mol) |
| --- | --- | --- |
| 1 | H20-O1-N2-C3 0°; N2-C3-C4-N5 -179°; N10-N11-C12-F13 -157°; N11-C12-C15-F16 178°; hydrogen bond O1-H···N19 1.79 Å | 0.00 |
| 2 | H20-O1-N2-C3 0°; N2-C3-C4-N5 0°; N10-N11-C12-F13 -60°; N11-C12-C15-F16 61°; hydrogen bond O1-H···N5 1.79 Å | 3.27 |
| 3 | H20-O1-N2-C3 -179°; N2-C3-C4-N5 178°; N10-N11-C12-F13 -157°; N11-C12-C15-F16 178° | 3.34 |
| 4 | H20-O1-N2-C3 180°; N2-C3-C4-N5 4°; N10-N11-C12-F13 37°; N11-C12-C15-F16 61° | 3.52 |
| 5 | H20-O1-N2-C3 -179°; N2-C3-C4-N5 175°; N10-N11-C12-F13 168°; N11-C12-C15-F16 170° | 4.14 |

### C=C[C@H](C[C@@H](C=C)C(C)(C)C)OC

| conformer | shape | ΔE (kcal/mol) |
| --- | --- | --- |
| 1 | C1-C2-C3-C4 -122°; C2-C3-C4-C5 63°; C3-C4-C5-C6 64°; C4-C5-C6-C7 -120°; C4-C5-C8-C9 62° | 0.00 |
| 2 | C1-C2-C3-C4 100°; C2-C3-C4-C5 57°; C3-C4-C5-C6 59°; C4-C5-C6-C7 -122°; C4-C5-C8-C9 -60° | 1.10 |
| 3 | C1-C2-C3-C4 -111°; C2-C3-C4-C5 69°; C3-C4-C5-C6 67°; C4-C5-C6-C7 -120°; C4-C5-C8-C9 -180° | 1.85 |
| 4 | C1-C2-C3-C4 -120°; C2-C3-C4-C5 -61°; C3-C4-C5-C6 97°; C4-C5-C6-C7 -124°; C4-C5-C8-C9 -178° | 2.42 |
| 5 | C1-C2-C3-C4 4°; C2-C3-C4-C5 77°; C3-C4-C5-C6 69°; C4-C5-C6-C7 -116°; C4-C5-C8-C9 67° | 3.08 |

### C=C[C@H](C=O)C[C@H]([SiH3])C=C

| conformer | shape | ΔE (kcal/mol) |
| --- | --- | --- |
| 1 | C1-C2-C3-C4 -109°; C2-C3-C4-O5 -110°; C2-C3-C6-C7 -174°; C3-C6-C7-Si8 -179°; C6-C7-C9-C10 -129° | 0.00 |
| 2 | C1-C2-C3-C4 -107°; C2-C3-C4-O5 -122°; C2-C3-C6-C7 -60°; C3-C6-C7-Si8 -65°; C6-C7-C9-C10 14° | 0.69 |
| 3 | C1-C2-C3-C4 27°; C2-C3-C4-O5 -116°; C2-C3-C6-C7 -166°; C3-C6-C7-Si8 -171°; C6-C7-C9-C10 20° | 1.00 |
| 4 | C1-C2-C3-C4 -126°; C2-C3-C4-O5 -9°; C2-C3-C6-C7 -63°; C3-C6-C7-Si8 -67°; C6-C7-C9-C10 16° | 1.58 |
| 5 | C1-C2-C3-C4 -126°; C2-C3-C4-O5 -9°; C2-C3-C6-C7 -62°; C3-C6-C7-Si8 -64°; C6-C7-C9-C10 -130° | 1.89 |

### C=C[C@H](C=O)C[C@@H]([SiH3])C=C

| conformer | shape | ΔE (kcal/mol) |
| --- | --- | --- |
| 1 | C1-C2-C3-C4 -110°; C2-C3-C4-O5 -121°; C2-C3-C6-C7 -63°; C3-C6-C7-Si8 177°; C6-C7-C9-C10 129° | 0.00 |
| 2 | C1-C2-C3-C4 -132°; C2-C3-C4-O5 -10°; C2-C3-C6-C7 -68°; C3-C6-C7-Si8 174°; C6-C7-C9-C10 130° | 0.67 |
| 3 | C1-C2-C3-C4 -107°; C2-C3-C4-O5 -111°; C2-C3-C6-C7 -174°; C3-C6-C7-Si8 64°; C6-C7-C9-C10 -14° | 1.52 |
| 4 | C1-C2-C3-C4 -106°; C2-C3-C4-O5 -112°; C2-C3-C6-C7 -174°; C3-C6-C7-Si8 64°; C6-C7-C9-C10 128° | 1.71 |

### CP(C)[C@H](Cl)CC[N+](=O)[O-]

| conformer | shape | ΔE (kcal/mol) |
| --- | --- | --- |
| 1 | C1-P2-C4-Cl5 52°; P2-C4-C6-C7 -169°; C4-C6-C7-N8 65°; C6-C7-N8-O9 -103° | 0.00 |
| 2 | C1-P2-C4-Cl5 -168°; P2-C4-C6-C7 -178°; C4-C6-C7-N8 65°; C6-C7-N8-O9 24° | 0.14 |
| 3 | C1-P2-C4-Cl5 53°; P2-C4-C6-C7 -171°; C4-C6-C7-N8 176°; C6-C7-N8-O9 81° | 0.52 |
| 4 | C1-P2-C4-Cl5 -64°; P2-C4-C6-C7 59°; C4-C6-C7-N8 -84°; C6-C7-N8-O9 155° | 1.23 |
| 5 | C1-P2-C4-Cl5 51°; P2-C4-C6-C7 -60°; C4-C6-C7-N8 -175°; C6-C7-N8-O9 -84° | 1.38 |